Computed deprotonation enthalpies (isolated molecules, 298.15 K, ±0.6 kcal/mol):

**CC(=O)OCC(=O)N(C)CC=O**

| ion formed | atom | deprotonation enthalpy (kcal/mol) |
| --- | --- | --- |
| CC(=O)OCC(=O)N(C)[CH-]C=O | C | 341.2 |
| [CH2-]C(=O)OCC(=O)N(C)CC=O | C | 358.1 |
| CC(=O)O[CH-]C(=O)N(C)CC=O | C | 362.7 |

**CC(=O)OCC(=O)N(C)CCN**

| ion formed | atom | deprotonation enthalpy (kcal/mol) |
| --- | --- | --- |
| [CH2-]C(=O)OCC(=O)N(C)CCN | C | 362.4 |
| CC(=O)O[CH-]C(=O)N(C)CCN | C | 369.5 |
| CC(=O)OCC(=O)N(C)CC[NH-] | N | 384.6 |

**CC(=O)OCC(=O)N(C)CN**

| ion formed | atom | deprotonation enthalpy (kcal/mol) |
| --- | --- | --- |
| [CH2-]C(=O)OCC(=O)N(C)CN | C | 360.3 |
| CC(=O)O[CH-]C(=O)N(C)CN | C | 365.8 |
| CC(=O)OCC(=O)N(C)C[NH-] | N | 376.8 |

**CC(=O)OCC(=O)N(C)COC(C)=O**

| ion formed | atom | deprotonation enthalpy (kcal/mol) |
| --- | --- | --- |
| [CH2-]C(=O)OCN(C)C(=O)COC(C)=O | C | 360.0 |
| [CH2-]C(=O)OCC(=O)N(C)COC(C)=O | C | 362.2 |
| CC(=O)O[CH-]C(=O)N(C)COC(C)=O | C | 362.4 |

**CC(=O)OCC(=O)N(C)CS**

| ion formed | atom | deprotonation enthalpy (kcal/mol) |
| --- | --- | --- |
| CC(=O)OCC(=O)N(C)C[S-] | S | 337.9 |
| [CH2-]C(=O)OCC(=O)N(C)CS | C | 358.8 |

**CC(=O)OCC(=O)N(C)C[N+](=O)[O-]**

| ion formed | atom | deprotonation enthalpy (kcal/mol) |
| --- | --- | --- |
| CC(=O)OCC(=O)N(C)[CH-][N+](=O)[O-] | C | 339.7 |
| CC(=O)O[CH-]C(=O)N(C)C[N+](=O)[O-] | C | 356.2 |
| [CH2-]C(=O)OCC(=O)N(C)C[N+](=O)[O-] | C | 356.4 |

**CC(=O)OCC(=O)N(C)Cc1ccccc1**

| ion formed | atom | deprotonation enthalpy (kcal/mol) |
| --- | --- | --- |
| [CH2-]C(=O)OCC(=O)N(C)Cc1ccccc1 | C | 361.8 |
| CC(=O)O[CH-]C(=O)N(C)Cc1ccccc1 | C | 366.1 |

**CC(=O)OCN(C)C(=O)CC#N**

| ion formed | atom | deprotonation enthalpy (kcal/mol) |
| --- | --- | --- |
| CC(=O)OCN(C)C(=O)[CH-]C#N | C | 341.5 |
| [CH2-]C(=O)OCN(C)C(=O)CC#N | C | 355.7 |

**CC(=O)OCN(C)C(=O)CC(C)C**

| ion formed | atom | deprotonation enthalpy (kcal/mol) |
| --- | --- | --- |
| [CH2-]C(=O)OCN(C)C(=O)CC(C)C | C | 361.1 |
| CC(=O)OCN(C)C(=O)[CH-]C(C)C | C | 367.5 |

**CC(=O)OCN(C)C(=O)CC(N)=O**

| ion formed | atom | deprotonation enthalpy (kcal/mol) |
| --- | --- | --- |
| CC(=O)OCN(C)C(=O)[CH-]C(N)=O | C | 341.9 |
| CC(=O)OCN(C)C(=O)CC([NH-])=O | N | 350.4 |
| [CH2-]C(=O)OCN(C)C(=O)CC(N)=O | C | 355.0 |

**CC(=O)OCN(C)C(=O)CC1CC1**

| ion formed | atom | deprotonation enthalpy (kcal/mol) |
| --- | --- | --- |
| [CH2-]C(=O)OCN(C)C(=O)CC1CC1 | C | 358.7 |
| CC(=O)OCN(C)C(=O)[CH-]C1CC1 | C | 365.1 |

**CC(=O)OCN(C)C(=O)CC=O**

| ion formed | atom | deprotonation enthalpy (kcal/mol) |
| --- | --- | --- |
| CC(=O)OCN(C)C(=O)[CH-]C=O | C | 337.2 |
| [CH2-]C(=O)OCN(C)C(=O)CC=O | C | 353.6 |